**Enthalpies of homolysis (computed, gas phase, 298.15 K, some bonds left out, machine-learned potential, ±0.02 eV)**

O=C(O)C1CCCCCNC1

bond: radicals formed, enthalpy of homolysis (eV)
C-C: O=[C]O + [CH]1CCCCCNC1, 3.714
C-H: O=C(O)[C]1CCCCCNC1 + hydrogen atom ([H]), 3.820
C-H: O=C(O)C1[CH]NCCCCC1 + hydrogen atom ([H]), 3.831
C-H: O=C(O)C1CCCC[CH]NC1 + hydrogen atom ([H]), 3.896
N-H: O=C(O)C1CCCCC[N]C1 + hydrogen atom ([H]), 3.942
C-H: O=C(O)C1CCC[CH]CNC1 + hydrogen atom ([H]), 4.029
C-H: O=C(O)C1C[CH]CCCNC1 + hydrogen atom ([H]), 4.074
C-H: O=C(O)C1[CH]CCCCNC1 + hydrogen atom ([H]), 4.106
C-H: O=C(O)C1CC[CH]CCNC1 + hydrogen atom ([H]), 4.190
C-O: O=[C]C1CCCCCNC1 + hydroxyl radical ([OH]), 4.635
O-H: [O]C(=O)C1CCCCCNC1 + hydrogen atom ([H]), 4.643

O=C(O)C1CCCN1

C-H: O=C(O)[C]1CCCN1 + hydrogen atom ([H]), 3.403
C-C: O=[C]O + [CH]1CCCN1, 3.744
C-H: O=C(O)C1CC[CH]N1 + hydrogen atom ([H]), 4.044
N-H: O=C(O)C1CCC[N]1 + hydrogen atom ([H]), 4.110
C-H: O=C(O)C1C[CH]CN1 + hydrogen atom ([H]), 4.278
C-H: O=C(O)C1[CH]CCN1 + hydrogen atom ([H]), 4.284
C-O: O=[C]C1CCCN1 + hydroxyl radical ([OH]), 4.773

O=C(O)C1CCCNC1

C-H: O=C(O)[C]1CCCNC1 + hydrogen atom ([H]), 3.991
C-H: O=C(O)C1CC[CH]NC1 + hydrogen atom ([H]), 3.997
C-H: O=C(O)C1[CH]NCCC1 + hydrogen atom ([H]), 4.020
C-C: O=[C]O + [CH]1CCCNC1, 4.032
N-H: O=C(O)C1CCC[N]C1 + hydrogen atom ([H]), 4.153
C-H: O=C(O)C1[CH]CCNC1 + hydrogen atom ([H]), 4.246
C-H: O=C(O)C1C[CH]CNC1 + hydrogen atom ([H]), 4.339
O-H: [O]C(=O)C1CCCNC1 + hydrogen atom ([H]), 4.732
C-O: O=[C]C1CCCNC1 + hydroxyl radical ([OH]), 4.734